Bond lengths and angles of CC(C)(C)c1cc2ccc(C#N)cc2o1 (calculated, gas phase, atoms numbered as in the SMILES, hydrogens last)

| bond | length (Å) |
| --- | --- |
| C1-C2 | 1.532 |
| C2-C3 | 1.525 |
| C2-C4 | 1.532 |
| C2-C5 | 1.495 |
| C5:C6 | 1.356 |
| C6:C7 | 1.438 |
| C7:C8 | 1.397 |
| C8:C9 | 1.384 |
| C9:C10 | 1.407 |
| C10-C11 | 1.434 |
| C11#N12 | 1.158 |
| C10:C13 | 1.395 |
| C13:C14 | 1.380 |
| C14:O15 | 1.360 |
| O15:C5 | 1.376 |
| C14:C7 | 1.399 |

| angle | value (degrees) |
| --- | --- |
| C1-C2-C3 | 109.8 |
| C1-C2-C4 | 109.6 |
| C1-C2-C5 | 109.2 |
| C3-C2-C4 | 109.8 |
| C3-C2-C5 | 109.2 |
| C4-C2-C5 | 109.2 |
| C2-C5-C6 | 133.1 |
| C2-C5-O15 | 115.6 |
| C6-C5-O15 | 111.3 |
| C5-C6-C7 | 106.5 |
| C6-C7-C8 | 135.6 |
| C6-C7-C14 | 105.3 |
| C8-C7-C14 | 119.1 |
| C7-C8-C9 | 118.5 |